# Calculated bond lengths and angles (gas phase, atoms numbered as in the SMILES, hydrogens last)

## CP(C)CC(=O)c1ccccc1

bond	length (Å)
C1-P2	1.839
P2-C3	1.832
P2-C4	1.868
C4-C5	1.500
C5=O6	1.219
C5-C7	1.498
C7:C8	1.396
C8:C9	1.391
C9:C10	1.389
C10:C11	1.393
C11:C12	1.386
C12:C7	1.398

angle	value (degrees)
C1-P2-C3	98.8
C1-P2-C4	102.7
C3-P2-C4	100.1
P2-C4-C5	114.0
C4-C5-O6	120.2
C4-C5-C7	119.9
O6-C5-C7	119.9
C5-C7-C8	123.2
C5-C7-C12	117.7
C8-C7-C12	119.2
C7-C8-C9	120.4
C8-C9-C10	120.1
C9-C10-C11	119.9
C10-C11-C12	120.0

## CP(C)CC=O

bond	length (Å)
C1-P2	1.832
P2-C3	1.841
P2-C4	1.867
C4-C5	1.490
C5=O6	1.210

angle	value (degrees)
C1-P2-C3	99.4
C1-P2-C4	100.1
C3-P2-C4	101.3
P2-C4-C5	112.7
C4-C5-O6	124.1

## CS(=O)(=O)C(=O)CBr

bond	length (Å)
C1-S2	1.759
S2=O3	1.435
S2=O4	1.431
S2-C5	1.830
C5=O6	1.198
C5-C7	1.505
C7-Br8	1.936

angle	value (degrees)
C1-S2-O3	109.5
C1-S2-O4	109.8
C1-S2-C5	102.8
O3-S2-O4	120.2
O3-S2-C5	105.0
O4-S2-C5	108.0
S2-C5-O6	120.4
S2-C5-C7	113.8
O6-C5-C7	125.8
C5-C7-Br8	107.9

## CS(=O)(=O)C(=O)CC(F)(F)F

bond	length (Å)
C1-S2	1.759
S2=O3	1.433
S2=O4	1.433
S2-C5	1.834
C5=O6	1.196
C5-C7	1.506
C7-C8	1.508
C8-F9	1.332
C8-F10	1.332
C8-F11	1.337

angle	value (degrees)
C1-S2-O3	109.7
C1-S2-O4	109.7
C1-S2-C5	102.6
O3-S2-O4	120.4
O3-S2-C5	106.5
O4-S2-C5	106.5
S2-C5-O6	120.2
S2-C5-C7	112.0
O6-C5-C7	127.8
C5-C7-C8	113.4
C7-C8-F9	111.9
C7-C8-F10	111.8
C7-C8-F11	109.8
F9-C8-F10	108.1

## CS(=O)(=O)C(=O)CS

bond	length (Å)
C1-S2	1.759
S2=O3	1.434
S2=O4	1.436
S2-C5	1.835
C5=O6	1.198
C5-C7	1.502
C7-S8	1.817

angle	value (degrees)
C1-S2-O3	109.5
C1-S2-O4	109.5
C1-S2-C5	103.0
O3-S2-O4	119.8
O3-S2-C5	105.8
O4-S2-C5	107.9
S2-C5-O6	119.7
S2-C5-C7	113.5
O6-C5-C7	126.9
C5-C7-S8	109.5

## CS(=O)(=O)C(=O)Cc1ccc(C(F)(F)F)cc1

bond	length (Å)
C1-S2	1.760
S2=O3	1.435
S2=O4	1.434
S2-C5	1.830
C5=O6	1.199
C5-C7	1.511
C7-C8	1.510
C8:C9	1.395
C9:C10	1.387
C10:C11	1.391
C11-C12	1.500
C12-F13	1.336
C12-F14	1.342
C12-F15	1.338
C11:C16	1.389
C16:C17	1.390
C17:C8	1.392

angle	value (degrees)
C1-S2-O3	109.6
C1-S2-O4	109.6
C1-S2-C5	103.1
O3-S2-O4	120.0
O3-S2-C5	106.8
O4-S2-C5	106.3
S2-C5-O6	120.0
S2-C5-C7	113.7
O6-C5-C7	126.2
C5-C7-C8	109.6
C7-C8-C9	120.0
C7-C8-C17	120.4
C9-C8-C17	119.6
C8-C9-C10	120.4